Computed enthalpies of isomers of C9H12N2O2 (isolated molecules, 298.15 K, ±2 kJ/mol)

isomer: ΔH relative to the lowest isomer listed (kJ/mol)
NC(=O)CCOc1ccccc1N: 0
NNCOCC(=O)c1ccccc1: 195
O=C(Cc1cnoc1)[C@@H]1CCCN1: 224